# Conformers of O=C[C@H](S[C@H]1CNC[C@H](CCO)C1)c1nnn[nH]1, computed (gas phase, atoms numbered as in the SMILES, hydrogens last, from a machine-learned potential, ±0.4 kJ/mol)

| conformer | shape | energy above the lowest (kJ/mol) |
| --- | --- | --- |
| 1 | O1-C2-C3-S4 109°; C2-C3-S4-C5 -65°; C3-S4-C5-C6 105°; C8-C9-C10-C11 -172°; C9-C10-C11-O12 82°; S4 on C5 equatorial; C10 on C9 axial; hydrogen bond N18-H···O1 2.13 Å | 0.0 |
| 2 | O1-C2-C3-S4 104°; C2-C3-S4-C5 -74°; C3-S4-C5-C6 144°; C8-C9-C10-C11 52°; C9-C10-C11-O12 -82°; S4 on C5 equatorial; C10 on C9 axial; hydrogen bond N18-H···O1 2.13 Å | 5.1 |
| 3 | O1-C2-C3-S4 104°; C2-C3-S4-C5 158°; C3-S4-C5-C6 153°; C8-C9-C10-C11 175°; C9-C10-C11-O12 -61°; S4 on C5 axial; C10 on C9 equatorial; hydrogen bond N18-H···O1 2.22 Å | 5.8 |
| 4 | O1-C2-C3-S4 105°; C2-C3-S4-C5 -173°; C3-S4-C5-C6 173°; C8-C9-C10-C11 -44°; C9-C10-C11-O12 -174°; S4 on C5 equatorial; C10 on C9 axial | 16.4 |
| 5 | O1-C2-C3-S4 -110°; C2-C3-S4-C5 -174°; C3-S4-C5-C6 -157°; C8-C9-C10-C11 147°; C9-C10-C11-O12 61°; S4 on C5 axial; C10 on C9 equatorial; hydrogen bond N18-H···O12 2.08 Å | 17.0 |